**Geometry and vibrations (computed, isolated molecules, Å, at the energy minimum)**

C=CC/C=N\C(=O)C[Si](C)(C)C, C9H17NOSi:

Harmonic vibrations (cm^-1): 18, 28, 37, 59, 92, 110, 144, 155, 160, 164, 176, 183, 198, 223, 228, 260, 372, 402, 457, 516, 575, 632, 655, 682, 689, 704, 716, 722, 748, 810, 831, 849, 877, 878, 886, 895, 938, 940, 970, 1030, 1053, 1089, 1142, 1162, 1248, 1263, 1290, 1294, 1300, 1302, 1317, 1415, 1448, 1454, 1455, 1456, 1460, 1468, 1470, 1476, 1481, 1686, 1715, 1733, 3027, 3029, 3030, 3048, 3054, 3099, 3110, 3111, 3112, 3113, 3116, 3118, 3120, 3121, 3144, 3174, 3239
Zero-point energy: 151.5 kcal/mol
Entropy at 298.15 K (vibrations below 60 cm^-1 counted as 60): 540.9 J/(mol K)
Rotational constants (GHz): 2.010, 0.332, 0.320

29
C9H17NOSi
N -0.4651 1.0377 -0.7778
H -3.0512 -1.0100 0.1054
Si -0.9778 -1.9295 1.0983
C 2.0968 2.8106 -2.0099
H -2.8812 -2.7316 -0.2516
C -0.1070 2.2107 -1.1095
H -2.4091 -1.5685 3.0917
H -0.7743 0.4710 1.6693
H 0.7909 -2.8963 -0.3202
H 2.4320 1.8168 -2.2802
C 2.4471 3.8695 -2.7374
C 0.2729 -3.2098 0.5866
H -2.1897 -3.2881 2.7741
C -2.3380 -1.7891 -0.1662
H -0.8982 -2.3638 3.5372
H 1.0150 3.9270 -0.5481
C -0.0834 -0.2594 1.2468
C -1.6835 -2.3218 2.7814
H 1.0252 -3.3559 1.3628
C 1.2044 2.8833 -0.8024
H -0.8085 2.7856 -1.7111
H 1.6856 2.3941 0.0447
H 0.7657 -0.4008 1.9161
O 1.4526 -0.2038 -0.5861
H 3.0815 3.7670 -3.6054
H -0.2050 -4.1716 0.3950
H 2.1136 4.8659 -2.4783
H -1.9364 -1.5367 -1.1478
C 0.4252 0.1975 -0.0774

C=CC/C=N\C(=O)Cc1ccc(C)cc1, C13H15NO:

Harmonic vibrations (cm^-1): 20, 38, 43, 48, 58, 79, 97, 136, 172, 222, 254, 306, 347, 374, 410, 413, 445, 462, 503, 527, 628, 650, 673, 692, 727, 780, 808, 837, 847, 856, 886, 944, 946, 963, 968, 986, 996, 1012, 1020, 1042, 1044, 1065, 1117, 1138, 1168, 1204, 1222, 1243, 1247, 1259, 1303, 1309, 1327, 1332, 1350, 1418, 1427, 1444, 1453, 1467, 1478, 1496, 1502, 1554, 1623, 1663, 1695, 1721, 1756, 3024, 3035, 3073, 3095, 3102, 3107, 3128, 3136, 3140, 3150, 3168, 3169, 3184, 3187, 3237
Zero-point energy: 156.1 kcal/mol
Entropy at 298.15 K (vibrations below 60 cm^-1 counted as 60): 523.9 J/(mol K)
Rotational constants (GHz): 0.852, 0.488, 0.373

30
C13H15NO
C 0.9840 -1.3088 1.7170
H -0.1095 0.9598 -3.3836
H 2.5217 -1.5780 3.1972
H -0.2734 0.0617 -1.8810
C 0.5986 -0.0128 2.0571
H 1.2485 0.5909 2.6775
C -1.4660 -0.2415 0.8176
C -0.8257 2.1319 -1.7930
H -3.0717 1.1746 0.9215
C -1.0831 -1.5364 0.4711
H -0.4280 3.1398 -1.9052
C 2.3059 -1.8622 2.1686
C 1.4924 1.2715 -2.0074
H 1.8172 -0.3915 -0.7600
H -1.7375 -2.1369 -0.1481
H 3.2779 0.7108 -1.0438
H 3.1171 -1.4813 1.5455
C 2.2369 0.4884 -1.2300
H 1.9332 2.1541 -2.4587
C 0.1246 -2.0613 0.9175
N -1.9725 2.0331 -1.2561
H 0.4015 -3.0714 0.6434
C -0.6071 0.5160 1.6115
C -2.7680 0.3272 0.3091
C -2.6064 0.7876 -1.1252
O -3.0371 0.1732 -2.0739
H -0.8875 1.5244 1.8874
H 2.3190 -2.9484 2.1035
H -3.5494 -0.4296 0.3215
C 0.0443 1.0153 -2.3011

C=CCCC(=O)N=C, C6H9NO:

Harmonic vibrations (cm^-1): 40, 72, 86, 115, 221, 279, 311, 374, 456, 536, 616, 687, 720, 836, 863, 932, 937, 1017, 1032, 1049, 1079, 1112, 1180, 1207, 1233, 1278, 1316, 1363, 1395, 1459, 1459, 1486, 1502, 1693, 1695, 1771, 3044, 3049, 3062, 3085, 3099, 3140, 3166, 3184, 3234
Zero-point energy: 87.9 kcal/mol
Entropy at 298.15 K (vibrations below 60 cm^-1 counted as 60): 392.0 J/(mol K)
Rotational constants (GHz): 4.368, 1.055, 1.028

17
C6H9NO
H -0.9912 0.2683 1.9000
N -1.3813 0.4104 -2.1548
H 2.5059 0.3292 2.3471
H 0.5062 1.2590 -0.5755
H -1.2055 -0.2184 -4.0767
H 0.5090 -1.5350 0.9585
C 0.8787 -0.6166 1.3995
H 2.7638 -1.4362 1.8673
H -0.6397 -1.4236 -2.7677
C -0.0630 0.5482 1.3996
H 0.3813 1.3726 1.9579
C -1.0586 -0.4515 -3.0287
C -0.3979 1.0281 -0.0081
H -0.9809 1.9515 0.0172
C 2.1148 -0.5732 1.8944
C -1.2093 0.0353 -0.7982
O -1.7324 -0.9480 -0.3317